# Conformers of C#CC/C=C\C=C/[N+](=O)[O-], computed (gas phase, atoms numbered as in the SMILES, hydrogens last, ±0.4 kJ/mol)

{"conformer": "1", "shape": "C2-C3-C4-C5 111°; C4-C5-C6-C7 -180°; C6-C7-N8-O9 177°", "relative_energy_kj_per_mol": 0.0}
{"conformer": "2", "shape": "C2-C3-C4-C5 138°; C4-C5-C6-C7 49°; C6-C7-N8-O9 21°", "relative_energy_kj_per_mol": 13.4}